## Conformers of O=C(O)C[C@H]1C(=O)OC[C@H]1C1CC1 (computed, gas phase, atoms numbered as in the SMILES, hydrogens last, from a machine-learned potential, ±0.4 kJ/mol)

conformer	shape	energy above the lowest (kJ/mol)
1	O1-C2-O3-H14 -1°; O1-C2-C4-C5 -7°; C2-C4-C5-C6 173°; C9-C10-C11-C12 -85°	0.00
2	O1-C2-O3-H14 -1°; O1-C2-C4-C5 32°; C2-C4-C5-C6 74°; C9-C10-C11-C12 -86°	9.02
3	O1-C2-O3-H14 -177°; O1-C2-C4-C5 120°; C2-C4-C5-C6 81°; C9-C10-C11-C12 -85°; hydrogen bond O3-H···O7 1.77 Å	9.90
4	O1-C2-O3-H14 -2°; O1-C2-C4-C5 -31°; C2-C4-C5-C6 165°; C9-C10-C11-C12 -87°	10.63
5	O1-C2-O3-H14 1°; O1-C2-C4-C5 118°; C2-C4-C5-C6 177°; C9-C10-C11-C12 -43°	11.65